## Reaction energies, calculated (gas phase, 298.15 K, ±3 kJ/mol)

reaction: type; ΔH (kJ/mol); ΔG (kJ/mol)
- C#CCC(=O)OCCC + ClCl (chlorine) → C#CCC(=O)OCC(C)Cl + Cl (hydrogen chloride): chlorination of a saturated carbon; -127.5; -124.2
- C#CCC(=O)OCCC + [H][H] (hydrogen) → C=CCC(=O)OCCC: hydrogenation of the C#C bond to C=C; -176.9; -141.2
- C#Cc1cc(CN)on1 + [H][H] (hydrogen) → C=Cc1cc(CN)on1: hydrogenation of the C#C bond to C=C; -187.0; -149.8
- C#Cc1cc(CN)on1 + ClCl (chlorine) → C#Cc1cc(C(N)Cl)on1 + Cl (hydrogen chloride): chlorination of a saturated carbon; -130.4; -127.0
- C=CC1CCNC(=O)C1 + Cl (hydrogen chloride) → CC(Cl)C1CCNC(=O)C1: addition of hydrogen chloride to the C=C bond; -73.6; -30.2
- C=CC1CCNC(=O)C1 + ClCl (chlorine) → C=CC1(Cl)CCNC(=O)C1 + Cl (hydrogen chloride): chlorination of a saturated carbon; -133.2; -130.0